# Computed enthalpies of homolysis (gas phase, 298.15 K, ±0.5 kcal/mol)

## O=C1CCC(Cl)CC1Cl

bond: radicals formed, enthalpy of homolysis (kcal/mol)
C-H: O=C1CCC(Cl)[CH]C1Cl + [H], 98.9
C-H: O=C1C[CH]C(Cl)CC1Cl + [H], 98.7
C-H: O=C1CC[C](Cl)CC1Cl + [H], 97.2
C-H: O=C1[CH]CC(Cl)CC1Cl + [H], 92.4
C-H: O=C1CCC(Cl)C[C]1Cl + [H], 88.1
C-Cl: O=C1CC[CH]CC1Cl + [Cl], 84.9
C-Cl: O=C1[CH]CC(Cl)CC1 + [Cl], 74.6

## O=CCCS

C-H: O=CC[CH]S + [H], 94.4
C-H: O=C[CH]CS + [H], 90.4
C-H: O=[C]CCS + [H], 89.9
S-H: O=CCC[S] + [H], 87.8
C-C: [CH]=O + [CH2]CS, 83.3
C-C: [CH2]C=O + [CH2]S, 77.2
C-S: [CH2]CC=O + [SH], 75.0

## CNc1nnc(NO)s1

C-N: C[NH] + ONc1nn[c]s1, 104.1
C-H: [CH2]Nc1nnc(NO)s1 + [H], 92.6
N-H: C[N]c1nnc(NO)s1 + [H], 86.1
C-N: CNc1nn[c]s1 + [NH]O, 85.1
N-H: CNc1nnc([N]O)s1 + [H], 74.2
O-H: CNc1nnc(N[O])s1 + [H], 73.0
C-N: [CH3] + [NH]c1nnc(NO)s1, 69.4
N-O: CNc1nnc([NH])s1 + [OH], 42.4

## C=CCNC=CF

C-F: [CH]=CNCC=C + [F], 122.9
C-H: C=CCNC=[C]F + [H], 115.7
C-H: [CH]=CCNC=CF + [H], 111.5
C-H: C=[C]CNC=CF + [H], 107.8
C-H: C=CCN[C]=CF + [H], 107.6
C-N: C=CC[NH] + [CH]=CF, 101.4
C-C: [CH]=C + [CH2]NC=CF, 91.9
N-H: C=CC[N]C=CF + [H], 84.7
C-H: C=C[CH]NC=CF + [H], 76.9
C-N: [CH2]C=C + [NH]C=CF, 55.2

## CN(C)c1cccc(C(=O)OCC#N)c1

C-H: CN(C)c1cc[c]c(C(=O)OCC#N)c1 + [H], 115.0
C-C: [CH2]OC(=O)c1cccc(N(C)C)c1 + [C]#N, 114.3
C-H: CN(C)c1c[c]cc(C(=O)OCC#N)c1 + [H], 112.7
C-H: CN(C)c1[c]c(C(=O)OCC#N)ccc1 + [H], 112.5
C-H: CN(C)c1[c]ccc(C(=O)OCC#N)c1 + [H], 111.4
C-C: CN(C)c1c[c]ccc1 + N#CCO[C]=O, 110.4
C-O: CN(C)c1cccc([C]=O)c1 + N#CC[O], 100.8
C-N: C[N]C + N#CCOC(=O)c1c[c]ccc1, 95.8
C-H: [CH2]N(C)c1cccc(C(=O)OCC#N)c1 + [H], 90.4
C-H: CN(C)c1cccc(C(=O)O[CH]C#N)c1 + [H], 89.9
C-O: CN(C)c1cccc(C([O])=O)c1 + [CH2]C#N, 76.4
C-N: [CH3] + C[N]c1cccc(C(=O)OCC#N)c1, 71.3

## CC(=O)OC1CCC(=O)O1

C-H: CC(=O)O[C]1CCC(=O)O1 + [H], 100.5
C-H: CC(=O)OC1[CH]CC(=O)O1 + [H], 100.1
C-H: [CH2]C(=O)OC1CCC(=O)O1 + [H], 98.8
C-O: C[C]=O + [O]C1CCC(=O)O1, 98.3
C-H: CC(=O)OC1C[CH]C(=O)O1 + [H], 95.9
C-C: [CH3] + O=[C]OC1CCC(=O)O1, 94.5
C-O: CC([O])=O + O=C1CC[CH]O1, 91.4

## COC(=O)c1ccnc(Cl)n1

C-H: COC(=O)c1[c]cnc(Cl)n1 + [H], 117.3
C-H: COC(=O)c1c[c]nc(Cl)n1 + [H], 108.1
C-O: C[O] + O=[C]c1ccnc(Cl)n1, 102.0
C-H: [CH2]OC(=O)c1ccnc(Cl)n1 + [H], 99.5
C-C: CO[C]=O + Clc1n[c]ccn1, 99.0
C-Cl: COC(=O)c1ccn[c]n1 + [Cl], 93.3
C-O: [CH3] + [O]C(=O)c1ccnc(Cl)n1, 89.6

## C=CCOC(=O)Cc1ccc(F)cc1

C-F: C=CCOC(=O)Cc1cc[c]cc1 + [F], 126.0
C-H: C=CCOC(=O)Cc1c[c]c(F)cc1 + [H], 115.2
C-H: C=CCOC(=O)Cc1[c]cc(F)cc1 + [H], 113.4
C-H: [CH]=CCOC(=O)Cc1ccc(F)cc1 + [H], 111.9
C-H: C=[C]COC(=O)Cc1ccc(F)cc1 + [H], 109.8
C-O: C=CC[O] + O=[C]Cc1ccc(F)cc1, 100.3
C-C: [CH]=C + [CH2]OC(=O)Cc1ccc(F)cc1, 99.8
C-C: [CH2]C(=O)OCC=C + Fc1cc[c]cc1, 99.2
C-H: C=CCOC(=O)[CH]c1ccc(F)cc1 + [H], 84.1
C-H: C=C[CH]OC(=O)Cc1ccc(F)cc1 + [H], 83.5
C-C: C=CCO[C]=O + [CH2]c1ccc(F)cc1, 80.7
C-O: [CH2]C=C + [O]C(=O)Cc1ccc(F)cc1, 74.1